Conformers (calculated, gas phase, atoms numbered as in the SMILES, hydrogens last, ±0.004 eV):

**O=C(N[C@H]1CCCCCN1)[C@@H]1CCCS1**

{"conformer": "1", "shape": "O1-C2-N3-C4 -3°; C2-N3-C4-C5 172°; O1-C2-C11-C12 -62°", "delta_e_ev": 0.000}
{"conformer": "2", "shape": "O1-C2-N3-C4 1°; C2-N3-C4-C5 79°; O1-C2-C11-C12 -62°", "delta_e_ev": 0.059}
{"conformer": "3", "shape": "O1-C2-N3-C4 0°; C2-N3-C4-C5 93°; O1-C2-C11-C12 -58°", "delta_e_ev": 0.101}
{"conformer": "4", "shape": "O1-C2-N3-C4 8°; C2-N3-C4-C5 73°; O1-C2-C11-C12 -7°", "delta_e_ev": 0.126}

**O/N=C\c1[nH]ccc1COc1ccccc1**

{"conformer": "1", "shape": "H17-O1-N2-C3 -180°; N2-C3-C4-N5 1°; C7-C8-C9-O10 143°; C8-C9-O10-C11 -70°; C9-O10-C11-C12 178°; hydrogen bond N5-H···O1 2.03 Å", "delta_e_ev": 0.000}
{"conformer": "2", "shape": "H17-O1-N2-C3 180°; N2-C3-C4-N5 -2°; C7-C8-C9-O10 -123°; C8-C9-O10-C11 -179°; C9-O10-C11-C12 -2°; hydrogen bond N5-H···O1 2.05 Å", "delta_e_ev": 0.015}
{"conformer": "3", "shape": "H17-O1-N2-C3 -180°; N2-C3-C4-N5 -1°; C7-C8-C9-O10 -39°; C8-C9-O10-C11 -72°; C9-O10-C11-C12 178°; hydrogen bond N5-H···O1 2.05 Å", "delta_e_ev": 0.028}

**OC[C@H](Cl)CCc1ccccc1**

{"conformer": "1", "shape": "H13-O1-C2-C3 58°; O1-C2-C3-Cl4 -61°; C2-C3-C5-C6 -177°; C3-C5-C6-C7 59°; C5-C6-C7-C8 -102°", "delta_e_ev": 0.000}
{"conformer": "2", "shape": "H13-O1-C2-C3 58°; O1-C2-C3-Cl4 -61°; C2-C3-C5-C6 -176°; C3-C5-C6-C7 177°; C5-C6-C7-C8 87°", "delta_e_ev": 0.037}
{"conformer": "3", "shape": "H13-O1-C2-C3 -61°; O1-C2-C3-Cl4 67°; C2-C3-C5-C6 -61°; C3-C5-C6-C7 -56°; C5-C6-C7-C8 116°", "delta_e_ev": 0.042}
{"conformer": "4", "shape": "H13-O1-C2-C3 -62°; O1-C2-C3-Cl4 63°; C2-C3-C5-C6 -175°; C3-C5-C6-C7 177°; C5-C6-C7-C8 -92°", "delta_e_ev": 0.058}
{"conformer": "5", "shape": "H13-O1-C2-C3 57°; O1-C2-C3-Cl4 -60°; C2-C3-C5-C6 -67°; C3-C5-C6-C7 -174°; C5-C6-C7-C8 -88°", "delta_e_ev": 0.077}

**N#Cc1cnc(NC(=O)c2ccccc2)nn1**

{"conformer": "1", "shape": "N5-C6-N7-C8 21°; C6-N7-C8-O9 4°; N7-C8-C10-C11 -160°", "delta_e_ev": 0.000}
{"conformer": "2", "shape": "N5-C6-N7-C8 -1°; C6-N7-C8-O9 146°; N7-C8-C10-C11 -34°", "delta_e_ev": 0.041}
{"conformer": "3", "shape": "N5-C6-N7-C8 180°; C6-N7-C8-O9 -144°; N7-C8-C10-C11 -153°", "delta_e_ev": 0.060}
{"conformer": "4", "shape": "N5-C6-N7-C8 158°; C6-N7-C8-O9 -6°; N7-C8-C10-C11 -24°", "delta_e_ev": 0.062}